Electron affinities of radicals (computed, gas phase, 298.15 K, ±2 kJ/mol)

radical: anion; electron affinity (kJ/mol)
[CH2]C(=O)Cc1ccccn1: [CH2-]C(=O)Cc1ccccn1; 199
CC(=O)[CH]c1ccccn1: CC(=O)[CH-]c1ccccn1; 211
CC(=O)[CH]c1cccnc1Cl: CC(=O)[CH-]c1cccnc1Cl; 214
[CH2]C(=O)Cc1cccnc1Cc1ccccc1: [CH2-]C(=O)Cc1cccnc1Cc1ccccc1; 216
[CH2]C(=O)Cc1cccnc1Cl: [CH2-]C(=O)Cc1cccnc1Cl; 220
CC(=O)[CH]c1cccnc1Cc1ccccc1: CC(=O)[CH-]c1cccnc1Cc1ccccc1; 226
[CH2]S(=O)(=O)c1cccnc1C=C: C=Cc1ncccc1S([CH2-])(=O)=O; 252